**Computed conformers of CC(=O)OCC(=O)C(=O)CC1CC1 (gas phase, atoms numbered as in the SMILES, hydrogens last, ±0.1 kcal/mol)**

| conformer | shape | energy above the lowest (kcal/mol) |
| --- | --- | --- |
| 1 | C1-C2-O4-C5 -176°; C2-O4-C5-C6 74°; O4-C5-C6-O7 1°; C5-C6-C8-O9 1°; C6-C8-C10-C11 90° | 0.00 |
| 2 | C1-C2-O4-C5 -176°; C2-O4-C5-C6 72°; O4-C5-C6-O7 4°; C5-C6-C8-O9 -8°; C6-C8-C10-C11 173° | 0.06 |
| 3 | C1-C2-O4-C5 -176°; C2-O4-C5-C6 72°; O4-C5-C6-O7 3°; C5-C6-C8-O9 -8°; C6-C8-C10-C11 -173° | 0.07 |
| 4 | C1-C2-O4-C5 180°; C2-O4-C5-C6 -50°; O4-C5-C6-O7 160°; C5-C6-C8-O9 -36°; C6-C8-C10-C11 -167° | 0.52 |
| 5 | C1-C2-O4-C5 -180°; C2-O4-C5-C6 -50°; O4-C5-C6-O7 161°; C5-C6-C8-O9 -32°; C6-C8-C10-C11 174° | 0.99 |